Computed positions (Å), displacements from the relaxed shape (Å), forces (kcal/mol/Å, ±0.2) and work on the way back, half of force times distance (kcal/mol), distorted molecules. Atoms in the order of the SMILES, hydrogens last

**C=C(/C=C/C#N)SC**

15
positions, displacements, forces, work
C 0.959 1.971 -0.819 -0.052 0.014 0.005 114.5 32.1 -0.7 2.8
C 0.311 1.023 -0.229 0.050 0.008 0.003 -51.8 -59.1 38.5 1.5
C 0.943 0.031 0.731 0.078 -0.041 0.026 -182.6 27.5 -31.8 8.1
C 0.113 -0.750 1.462 -0.058 0.014 -0.032 113.5 -5.8 17.7 3.6
C 0.735 -1.613 2.428 -0.088 0.043 0.033 -20.6 27.1 -38.0 -0.9
N 1.319 -2.302 3.124 -0.016 0.090 -0.007 23.8 -32.4 36.1 1.8
S -1.508 0.986 -0.492 -0.021 0.006 0.025 28.3 -14.9 -1.8 0.4
C -1.653 -0.586 -1.431 -0.026 -0.012 -0.001 35.5 9.6 12.9 0.5
H 0.555 2.634 -1.523 -0.022 -0.032 -0.011 -14.4 17.7 -14.7 0.0
H 2.121 2.096 -0.606 0.053 0.061 -0.001 -57.5 -6.5 -11.0 1.7
H 1.908 0.068 0.735 -0.039 -0.004 -0.020 129.8 -6.6 11.8 2.6
H -0.888 -0.754 1.488 0.022 0.017 0.007 -78.5 9.8 -10.8 0.8
H -2.681 -0.700 -1.543 0.009 0.039 0.046 -40.9 -7.2 -8.1 0.5
H -1.264 -1.453 -0.882 -0.045 -0.048 -0.021 0.3 8.7 -2.3 0.2
H -1.176 -0.497 -2.404 -0.051 -0.001 -0.013 0.5 0.0 2.2 0.0

Sum of the work: 23.7 kcal/mol. Energy above the relaxed shape: 23.1 kcal/mol

**C=CCN/C=C\OC**

19
positions, displacements, forces, work
C -1.096 -1.538 -1.377 0.033 0.108 -0.176 -228.2 -336.8 632.1 77.6
C -0.777 -1.165 -2.349 -0.082 -0.156 -0.063 236.2 340.1 -419.2 23.0
C -0.052 0.371 -2.197 0.006 0.016 0.091 -48.3 -43.1 -95.8 4.8
N 0.116 0.836 -0.930 -0.011 -0.141 0.065 -34.2 41.0 70.9 0.4
C 1.110 0.376 -0.061 -0.017 -0.076 0.116 -91.1 17.4 52.6 -3.2
C 0.982 0.313 1.298 -0.055 -0.059 0.146 23.8 2.2 -78.5 6.4
O -0.290 0.762 1.694 -0.161 0.023 -0.083 74.2 -40.5 108.4 10.9
C -0.091 0.546 3.335 -0.019 -0.085 0.150 54.5 -45.5 -81.5 4.7
H -1.609 -2.614 -1.297 -0.021 0.007 -0.019 18.5 40.4 -11.4 -0.1
H -0.987 -1.389 -0.143 0.044 -0.173 0.070 -0.3 26.5 -84.4 5.3
H -0.687 -1.546 -3.251 0.115 -0.070 0.009 -6.6 -39.9 -94.1 -0.6
H -0.687 0.959 -2.920 -0.031 -0.065 -0.010 -4.8 3.9 36.1 0.2
H 0.803 0.477 -2.809 -0.118 0.184 -0.036 40.9 -16.8 -3.9 3.9
H -0.749 1.152 -0.446 -0.014 0.032 0.046 26.1 -13.4 -12.5 0.7
H 1.969 0.270 -0.510 -0.070 0.122 0.158 105.0 -26.8 -48.9 9.2
H 1.957 -0.067 1.832 0.104 -0.102 0.057 -60.4 24.7 -2.3 4.5
H -0.980 0.970 3.462 0.065 0.049 -0.104 -92.2 11.2 45.8 5.1
H 0.210 -0.583 3.524 0.065 -0.188 0.035 -27.6 59.4 -6.6 6.6
H 0.633 1.261 3.698 -0.057 -0.035 0.102 14.7 -4.0 -6.9 0.7

Sum of the work: 160.2 kcal/mol. Energy above the relaxed shape: 159.3 kcal/mol